Computed reaction energies (gas phase, 298.15 K, from a machine-learned potential, ±0.03 eV):

reaction                                                                                     type                                ΔH (eV)
CC(=O)NC1CCN(O)CC1 + chlorine (ClCl) ⇌ CC(=O)NC1CCN(O)C(Cl)C1 + hydrogen chloride (Cl)       chlorination of a saturated carbon  -1.456
CC(=O)NC1CCN(OC(C)=O)CC1 + water (O) ⇌ acetic acid (CC(=O)O) + CC(=O)ON1CCC(N)CC1            hydrolysis of the C(=O)-N bond      0.213
CC(=O)NC1CCN(S)CC1 + chlorine (ClCl) ⇌ O=C(CCl)NC1CCN(S)CC1 + hydrogen chloride (Cl)         chlorination of a saturated carbon  -1.180
CC(=O)NC1CCN([N+](=O)[O-])CC1 + water (O) ⇌ acetic acid (CC(=O)O) + NC1CCN([N+](=O)[O-])CC1  hydrolysis of the C(=O)-N bond      0.247